## Calculated reaction enthalpies from bond strengths (isolated molecules, 298.15 K, bond dissociation enthalpies in kcal/mol, from a machine-learned potential, ±0.4 kcal/mol)

Fc1nnon1 + C (methane) -> Cc1nnon1 + F (hydrogen fluoride): ΔH -19.1 kcal/mol
  broken: C-F in Fc1nnon1 130.4, C-H in C (methane) 104.7
  formed: C-C in Cc1nnon1 117.9, F-H in F (hydrogen fluoride) 136.3